Reaction thermochemistry (computed, gas phase, 298.15 K, ±0.5 to 1 kcal/mol):

reaction: reaction enthalpy (kcal/mol)
- CC(=O)COP(=O)(O)OP(=O)(O)O + [H][H] → CC(O)COP(=O)(O)OP(=O)(O)O: -15.3
- CC(=O)COP(=O)(O)OP(=O)(O)O + CN → CN=C(C)COP(=O)(O)OP(=O)(O)O + O: -0.9
- CP(C)CC(=O)C=CO + CN → CN=C(C=CO)CP(C)C + O: -0.9
- CP(C)CC(=O)C=CO + ClCl → CP(CCl)CC(=O)C=CO + Cl: -26.3
- C=CC(S)CC(C=C)C(C)=O + Cl → C=CC(S)CC(CCCl)C(C)=O: -13.6
- C=CC(S)CC(C=C)C(C)=O + [H][H] → C=CC(S)CC(CC)C(C)=O: -28.9
- C=CC1CCC(S)C(CC)C1 + Cl → CCC1CC(CCCl)CCC1S: -14.5
- C=CC1CCC(S)C(CC)C1 + ClCl → C=CC1CCC(S)C(CCCl)C1 + Cl: -28.6
- C#Cc1ccc(C=C)cc1 + O → C#Cc1ccc(C(C)O)cc1: -9.7
- C#Cc1ccc(C=C)cc1 + Br → C#Cc1ccc(CCBr)cc1: -14.9
- OCCC(F)(F)F + ClCl → OC(Cl)CC(F)(F)F + Cl: -30.9
- OCCC(F)(F)F + ClCl → OCC(Cl)C(F)(F)F + Cl: -25.4
- C=CC=C=CC(C)=O + Cl → C=CC(Cl)C=CC(C)=O: -19.7
- C=CC=C=CC(C)=O + [H][H] → C=CC=CCC(C)=O: -37.5
- CSCC=CC#N + C → C=CC#N + CCSC: 7.6
- CSCC=CC#N + Br → CSCC(Br)CC#N: -14.0
- CS(=O)(=O)C1CCC(F)C1=O + [H][H] → CS(=O)(=O)C1CCC(F)C1O: -20.7
- CS(=O)(=O)C1CCC(F)C1=O + ClCl → O=C1C(F)CCC1S(=O)(=O)CCl + Cl: -22.6
- Cc1ccc(N(C)C)[nH]1 + ClCl → Cc1ccc(N(C)CCl)[nH]1 + Cl: -34.5
- Cc1ccc(N(C)C)[nH]1 + ClCl → Cc1cc(Cl)c(N(C)C)[nH]1 + Cl: -27.7
- COS(=O)(=O)c1cccc(-c2ccccc2)c1 + O[N+](=O)[O-] → COS(=O)(=O)c1cccc(-c2ccc([N+](=O)[O-])cc2)c1 + O: -29.0
- COS(=O)(=O)c1cccc(-c2ccccc2)c1 + ClCl → O=S(=O)(OCCl)c1cccc(-c2ccccc2)c1 + Cl: -28.2
- C=C(C)C1C=CC(Br)C=C1 + [H][H] → CC(C)C1C=CC(Br)C=C1: -28.1
- C=C(C)C1C=CC(Br)C=C1 + BrBr → CC(Br)(CBr)C1C=CC(Br)C=C1: -27.9